# Heats of reaction (computed, isolated molecules, 298.15 K, machine-learned potential, ±0.7 kcal/mol)

reaction	reaction enthalpy (kcal/mol)	ΔG (kcal/mol)
C=CC(=C)COC=C[Si](C)(C)C + O (water) -> C=C(COC=C[Si](C)(C)C)C(C)O	-7.4	4.2
C=CCC=COCC(=C)C(C)(C)C + Br (hydrogen bromide) -> C=CCC(Br)COCC(=C)C(C)(C)C	-14.9	-4.0
C=CCC=COCC(=C)CCO + C (methane) -> C=CCC=COCC=C + CCCO (1-propanol)	7.6	3.9
C=COCC(=C)B(O)O + C=CC=C (1,3-butadiene) -> C=C(COC1CC=CCC1)B(O)O	-38.3	-23.5
C=COCC(=C)Br + C (methane) -> C=C(C)Br + C=COC (methyl vinyl ether)	3.0	1.1
C=COCC(=C)C#CC + Br (hydrogen bromide) -> C=COCC(C)(Br)C#CC	-14.9	-3.8
C=COCC(=C)C(=C)C + [H][H] (hydrogen) -> C=COCC(=C)C(C)C	-25.8	-17.2
C=COCC(=C)C(=O)O + C (methane) -> C=CCOC=C + CC(=O)O (acetic acid)	5.3	2.6
C=COCC(=C)C(=O)OC + ClCl (chlorine) -> C=COCC(=C)C(=O)OCCl + Cl (hydrogen chloride)	-26.6	-26.1
C=COCC(=C)C(C)(C)C + C=CC=C (1,3-butadiene) -> C=COCC1(C(C)(C)C)CC=CCC1	-36.7	-20.6
C=COCC(=C)C(C)=O + Br (hydrogen bromide) -> C=COCC(CBr)C(C)=O	-14.4	-3.6
C=COCC(=C)C(C)C + BrBr (bromine) -> C=COCC(Br)(CBr)C(C)C	-29.2	-17.4